# Enthalpies of homolysis (calculated, isolated molecules, 298.15 K, from a machine-learned potential, ±2 kJ/mol)

## C=Cc1c[nH]c2cc(C)ccc12

bond	radicals formed	enthalpy of homolysis (kJ/mol)
N-H	C=CC1=C[N]c2cc(C)ccc21 + [H]	357.7
C-H	[CH2]c1ccc2c(C=C)c[nH]c2c1 + [H]	371.2
C-H	C=[C]c1c[nH]c2cc(C)ccc12 + [H]	431.3
C-C	C=Cc1c[nH]c2c[c]ccc12 + [CH3]	432.2
C-H	[CH]=Cc1c[nH]c2cc(C)ccc12 + [H]	461.6
C-H	C=Cc1c[nH]c2cc(C)c[c]c12 + [H]	466.4
C-H	C=Cc1c[nH]c2cc(C)[c]cc12 + [H]	471.7
C-H	C=Cc1c[nH]c2[c]c(C)ccc12 + [H]	474.4
C-H	C=Cc1[c][nH]c2cc(C)ccc12 + [H]	499.2
C-C	[CH]=C + Cc1ccc2[c]c[nH]c2c1	516.5

## C=Cc1c[nH]c2cc(C=O)ccc12

bond	radicals formed	enthalpy of homolysis (kJ/mol)
N-H	C=CC1=C[N]c2cc(C=O)ccc21 + [H]	363.7
C-H	C=Cc1c[nH]c2cc([C]=O)ccc12 + [H]	378.8
C-C	C=Cc1c[nH]c2c[c]ccc12 + [CH]=O	420.4
C-H	C=[C]c1c[nH]c2cc(C=O)ccc12 + [H]	431.4
C-H	[CH]=Cc1c[nH]c2cc(C=O)ccc12 + [H]	461.5
C-H	C=Cc1c[nH]c2cc(C=O)c[c]c12 + [H]	467.5
C-H	C=Cc1c[nH]c2cc(C=O)[c]cc12 + [H]	474.3
C-H	C=Cc1c[nH]c2[c]c(C=O)ccc12 + [H]	477.7
C-H	C=Cc1[c][nH]c2cc(C=O)ccc12 + [H]	498.1
C-C	[CH]=C + O=Cc1ccc2[c]c[nH]c2c1	515.6

## C=Cc1c[nH]c2cc(CN)ccc12

bond	radicals formed	enthalpy of homolysis (kJ/mol)
C-N	[CH2]c1ccc2c(C=C)c[nH]c2c1 + [NH2]	304.0
C-H	C=Cc1c[nH]c2cc([CH]N)ccc12 + [H]	335.6
N-H	C=CC1=C[N]c2cc(CN)ccc21 + [H]	359.6
C-C	C=Cc1c[nH]c2c[c]ccc12 + [CH2]N	400.3
N-H	C=Cc1c[nH]c2cc(C[NH])ccc12 + [H]	417.0
C-H	C=[C]c1c[nH]c2cc(CN)ccc12 + [H]	431.5
C-H	[CH]=Cc1c[nH]c2cc(CN)ccc12 + [H]	461.9
C-H	C=Cc1c[nH]c2cc(CN)c[c]c12 + [H]	466.9
C-H	C=Cc1c[nH]c2cc(CN)[c]cc12 + [H]	471.9
C-H	C=Cc1c[nH]c2[c]c(CN)ccc12 + [H]	474.7
C-H	C=Cc1[c][nH]c2cc(CN)ccc12 + [H]	498.9
C-C	[CH]=C + NCc1ccc2[c]c[nH]c2c1	516.9

## C=Cc1c[nH]c2cc(NC(C)=O)ccc12

bond	radicals formed	enthalpy of homolysis (kJ/mol)
C-N	C=Cc1c[nH]c2cc([NH])ccc12 + C[C]=O	341.2
N-H	C=CC1=C[N]c2cc(NC(C)=O)ccc21 + [H]	358.7
C-C	C=Cc1c[nH]c2cc(N[C]=O)ccc12 + [CH3]	367.6
N-H	C=Cc1c[nH]c2cc([N]C(C)=O)ccc12 + [H]	393.0
C-H	[CH2]C(=O)Nc1ccc2c(C=C)c[nH]c2c1 + [H]	408.7
C-H	C=[C]c1c[nH]c2cc(NC(C)=O)ccc12 + [H]	431.9
C-H	[CH]=Cc1c[nH]c2cc(NC(C)=O)ccc12 + [H]	461.6
C-N	C=Cc1c[nH]c2c[c]ccc12 + CC([NH])=O	463.2
C-H	C=Cc1c[nH]c2cc(NC(C)=O)c[c]c12 + [H]	468.1
C-H	C=Cc1c[nH]c2cc(NC(C)=O)[c]cc12 + [H]	473.7
C-H	C=Cc1c[nH]c2[c]c(NC(C)=O)ccc12 + [H]	477.5
C-H	C=Cc1[c][nH]c2cc(NC(C)=O)ccc12 + [H]	499.6
C-C	[CH]=C + CC(=O)Nc1ccc2[c]c[nH]c2c1	517.3

## C=Cc1c[nH]c2cc(O)ccc12

bond	radicals formed	enthalpy of homolysis (kJ/mol)
O-H	C=Cc1c[nH]c2cc([O])ccc12 + [H]	347.9
N-H	C=CC1=C[N]c2cc(O)ccc21 + [H]	353.4
C-H	C=[C]c1c[nH]c2cc(O)ccc12 + [H]	430.9
C-H	[CH]=Cc1c[nH]c2cc(O)ccc12 + [H]	461.5
C-O	C=Cc1c[nH]c2c[c]ccc12 + [OH]	465.0
C-H	C=Cc1c[nH]c2cc(O)c[c]c12 + [H]	467.8
C-H	C=Cc1c[nH]c2cc(O)[c]cc12 + [H]	474.9
C-H	C=Cc1c[nH]c2[c]c(O)ccc12 + [H]	479.9
C-H	C=Cc1[c][nH]c2cc(O)ccc12 + [H]	499.8
C-C	[CH]=C + Oc1ccc2[c]c[nH]c2c1	517.3

## C=Cc1c[nH]c2cc(OC(C)=O)ccc12

bond	radicals formed	enthalpy of homolysis (kJ/mol)
C-O	C=Cc1c[nH]c2cc([O])ccc12 + C[C]=O	301.7
N-H	C=CC1=C[N]c2cc(OC(C)=O)ccc21 + [H]	359.5
C-C	C=Cc1c[nH]c2cc(O[C]=O)ccc12 + [CH3]	388.1
C-H	[CH2]C(=O)Oc1ccc2c(C=C)c[nH]c2c1 + [H]	411.6
C-O	C=Cc1c[nH]c2c[c]ccc12 + CC([O])=O	418.5
C-H	C=[C]c1c[nH]c2cc(OC(C)=O)ccc12 + [H]	431.7
C-H	[CH]=Cc1c[nH]c2cc(OC(C)=O)ccc12 + [H]	461.6
C-H	C=Cc1c[nH]c2cc(OC(C)=O)c[c]c12 + [H]	468.5
C-H	C=Cc1c[nH]c2[c]c(OC(C)=O)ccc12 + [H]	476.0
C-H	C=Cc1c[nH]c2cc(OC(C)=O)[c]cc12 + [H]	480.7
C-H	C=Cc1[c][nH]c2cc(OC(C)=O)ccc12 + [H]	499.7
C-C	[CH]=C + CC(=O)Oc1ccc2[c]c[nH]c2c1	517.1

## C=Cc1c[nH]c2cc(S)ccc12

bond	radicals formed	enthalpy of homolysis (kJ/mol)
S-H	C=Cc1c[nH]c2cc([S])ccc12 + [H]	326.2
N-H	C=CC1=C[N]c2cc(S)ccc21 + [H]	356.1
C-S	C=Cc1c[nH]c2c[c]ccc12 + [SH]	367.8
C-H	C=[C]c1c[nH]c2cc(S)ccc12 + [H]	431.9
C-H	[CH]=Cc1c[nH]c2cc(S)ccc12 + [H]	461.7
C-H	C=Cc1c[nH]c2cc(S)c[c]c12 + [H]	467.1
C-H	C=Cc1c[nH]c2cc(S)[c]cc12 + [H]	473.5
C-H	C=Cc1c[nH]c2[c]c(S)ccc12 + [H]	476.2
C-H	C=Cc1[c][nH]c2cc(S)ccc12 + [H]	499.9
C-C	[CH]=C + Sc1ccc2[c]c[nH]c2c1	517.1

## C=Cc1c[nH]c2cc(SC)ccc12

bond	radicals formed	enthalpy of homolysis (kJ/mol)
C-S	C=Cc1c[nH]c2cc([S])ccc12 + [CH3]	269.6
N-H	C=CC1=C[N]c2cc(SC)ccc21 + [H]	352.2
C-S	C=Cc1c[nH]c2c[c]ccc12 + C[S]	360.4
C-H	[CH2]Sc1ccc2c(C=C)c[nH]c2c1 + [H]	389.2
C-H	C=[C]c1c[nH]c2cc(SC)ccc12 + [H]	432.1
C-H	[CH]=Cc1c[nH]c2cc(SC)ccc12 + [H]	461.7
C-H	C=Cc1c[nH]c2cc(SC)c[c]c12 + [H]	466.5
C-H	C=Cc1c[nH]c2cc(SC)[c]cc12 + [H]	469.9
C-H	C=Cc1c[nH]c2[c]c(SC)ccc12 + [H]	477.9
C-H	C=Cc1[c][nH]c2cc(SC)ccc12 + [H]	499.6
C-C	[CH]=C + CSc1ccc2[c]c[nH]c2c1	515.5